Distorted molecules, calculated positions (pm) and forces (nN, ±0.014). Atoms in the order of the SMILES, hydrogens last

# O=S(=O)(OCBr)c1ccccc1

Energy above the relaxed shape: 83 zJ

atom  x (pm)  y (pm)  z (pm)  Fx (nN)  Fy (nN)  Fz (nN)
O1    243.5   101.2   29.3    4.881    3.735    5.872
S2    175.3   42.2    -72.4   -6.241   -4.722   -5.713
O3    232.9   -37.5   -174.8  0.210    0.563    0.480
O4    97.6    158.4   -155.8  0.885    -2.269   -0.842
C5    68.4    275.7   -94.6   -0.601   3.134    0.036
Br6   -107.8  273.2   -7.5    0.137    -0.001   0.119
C7    39.2    -50.3   0.2     0.937    0.347    -4.053
C8    -41.3   -125.3  -85.7   -2.705   -1.878   2.239
C9    -151.4  -198.6  -33.5   3.301    2.485    2.250
C10   -172.2  -193.0  108.7   0.586    0.378    -4.397
C11   -92.9   -116.2  188.5   1.934    1.065    1.049
C12   16.1    -43.7   131.5   -0.608   0.473    5.034
H13   57.9    353.5   -173.2  0.256    -1.004   1.015
H14   141.8   303.8   -18.8   -0.388   -0.112   -0.164
H15   -19.1   -133.0  -187.5  0.544    0.127    -2.195
H16   -212.0  -258.3  -97.4   -0.569   -0.444   -0.430
H17   -253.6  -247.1  144.7   -1.777   -1.238   1.406
H18   -109.4  -114.7  297.3   0.202    0.197    -1.064
H19   82.7    18.1    195.0   -0.992   -0.837   -0.642

# N#CCC(=O)OCc1ccc(C(F)(F)F)cc1

Energy above the relaxed shape: 348 zJ

atom  x (pm)  y (pm)  z (pm)  Fx (nN)  Fy (nN)  Fz (nN)
N1    114.8   -148.0  -510.9  -1.643   4.893    -12.730
C2    131.5   -186.2  -409.7  1.000    -5.946   14.343
C3    136.5   -242.3  -272.6  2.139    5.417    1.151
C4    175.8   -132.9  -160.3  -4.489   1.234    -6.660
O5    232.4   -158.2  -61.6   1.733    -0.179   2.605
O6    118.6   -6.3    -197.1  3.179    -5.453   0.960
C7    153.0   90.6    -99.5   -5.883   4.722    -2.587
C8    41.8    89.3    6.3     4.963    -1.558   1.621
C9    -90.2   122.2   -16.2   8.157    2.068    -12.877
C10   -177.5  118.8   71.1    -14.921  0.803    13.324
C11   -149.1  80.8    207.8   1.804    -1.563   -2.378
C12   -252.6  63.6    315.4   -1.454   3.136    -3.396
F13   -203.2  69.5    436.0   0.374    0.499    1.376
F14   -342.2  165.8   293.5   0.469    -0.105   1.500
F15   -326.9  -44.1   307.9   -0.157   -1.998   -0.287
C16   -19.8   40.3    232.8   -0.133   -0.247   0.536
C17   79.9    43.4    132.0   -1.871   0.640    0.273
H18   203.4   -320.6  -258.5  2.401    -1.846   -0.425
H19   47.8    -280.1  -233.5  -3.333   -0.659   -0.095
H20   136.9   185.8   -166.5  1.550    -2.097   2.706
H21   249.5   77.0    -57.5   1.279    0.050    0.272
H22   -118.1  159.0   -116.6  0.479    -0.492   0.758
H23   -286.6  155.0   56.2    3.229    -1.200   -0.214
H24   -4.9    4.3     333.4   1.139    -0.140   0.052
H25   181.0   10.6    150.3   -0.016   0.021    0.172

# CC(=O)OC[C@H](CN)N(C)C

Energy above the relaxed shape: 1138 zJ

atom  x (pm)  y (pm)  z (pm)  Fx (nN)  Fy (nN)  Fz (nN)
C1    -22.1   369.6   84.9    -9.221   3.661    8.033
C2    -111.6  257.6   52.2    -8.373   -3.809   -5.100
O3    -245.7  248.8   45.7    11.809   0.810    1.530
O4    -28.4   161.8   -9.4    -6.081   -1.587   2.144
C5    -114.4  33.3    -44.1   6.601    2.655    -3.472
C6    -6.5    -72.2   -84.4   2.724    8.620    2.020
C7    -73.2   -178.9  -138.5  -1.721   -10.431  -2.912
N8    40.7    -281.4  -185.9  -24.567  2.604    -22.182
N9    83.0    -119.8  20.6    4.254    5.142    -1.319
C10   209.9   -20.3   32.4    -11.214  -2.833   -7.503
C11   26.7    -133.0  148.7   -2.538   4.518    2.487
H12   4.1     412.9   -1.7    3.217    1.995    -4.429
H13   42.0    338.5   164.7   1.578    0.491    -0.244
H14   -105.1  462.1   134.2   4.162    -4.409   -1.905
H15   -172.8  3.1     36.8    -1.754   0.024    1.755
H16   -162.1  57.0    -140.1  -0.897   0.208    1.337
H17   55.3    -23.5   -165.4  -0.655   -0.730   1.516
H18   -138.7  -225.8  -60.9   0.783    -0.025   -0.528
H19   -144.0  -158.8  -220.0  1.109    0.163    -0.193
H20   -37.5   -369.8  -232.1  6.510    4.534    3.811
H21   93.2    -293.9  -122.8  13.863   -5.452   18.370
H22   250.5   -13.2   -60.8   1.218    0.307    -4.443
H23   194.0   70.8    66.0    -2.102   6.534    3.287
H24   267.8   -74.1   79.4    9.516    -7.703   8.589
H25   -6.4    -28.2   208.8   1.216    -3.941   -2.490
H26   93.9    -184.4  208.4   2.696    -0.840   2.332
H27   -54.8   -200.6  150.3   -2.131   -0.508   -0.489

# COC/C=C/C=C\c1ccco1

Energy above the relaxed shape: 1620 zJ

atom  x (pm)  y (pm)  z (pm)  Fx (nN)  Fy (nN)  Fz (nN)
C1    -272.4  188.5   191.1   8.577    -5.605   1.172
O2    -252.5  82.3    293.4   -0.723   4.343    0.745
C3    -169.4  -34.3   249.8   -0.867   7.043    9.630
C4    -40.5   19.7    228.1   1.137    -2.995   -7.781
C5    1.9     3.4     96.7    8.302    0.013    5.698
C6    158.2   20.9    91.4    -20.019  -11.915  -27.833
C7    219.9   -19.3   -58.3   5.338    8.627    19.087
C8    167.6   -47.0   -175.7  17.608   3.689    -4.004
C9    239.4   -65.6   -291.4  -1.001   2.274    -0.963
C10   147.7   -107.2  -389.8  0.786    -1.096   4.341
C11   41.8    -150.8  -324.1  -11.058  -0.605   4.995
O12   61.1    -89.3   -169.9  -23.932  -10.963  -7.575
H13   -175.9  227.7   145.9   -1.739   -1.117   0.800
H14   -332.3  143.2   125.2   -3.044   -2.389   -5.317
H15   -324.2  263.9   226.2   -3.686   5.820    4.173
H16   -191.1  -88.3   338.3   0.985    -2.138   0.993
H17   -232.1  -56.6   180.2   -3.653   -4.522   -8.638
H18   28.1    62.3    295.9   0.018    0.599    1.683
H19   -36.8   -66.1   21.6    -0.575   1.454    0.582
H20   221.8   50.4    141.8   16.448   8.299    15.061
H21   322.4   20.3    -41.9   -0.593   -1.311   -1.734
H22   337.8   -37.9   -301.0  3.116    0.866    -0.694
H23   165.4   -153.7  -477.1  1.387    -1.138   -5.326
H24   -82.2   -197.1  -342.2  7.187    2.768    0.907

# CN(C)C[C@H](F)CCO

Energy above the relaxed shape: 209 zJ

atom  x (pm)  y (pm)  z (pm)  Fx (nN)  Fy (nN)  Fz (nN)
C1    84.5    178.8   -70.0   5.201    -3.684   -3.061
N2    78.2    31.3    -64.7   0.175    -0.725   0.383
C3    187.9   -25.1   -147.3  -2.612   -1.041   0.383
C4    88.2    -27.8   73.1    0.526    4.510    -3.799
C5    -32.8   -14.4   154.4   1.983    10.058   -0.592
F6    10.9    -29.3   282.3   -0.558   -1.094   2.072
C7    -145.4  -91.0   120.1   -5.690   -6.968   2.270
C8    -228.0  -60.0   -0.1    -1.941   1.004    -4.057
O9    -166.5  -89.7   -129.9  -2.508   -0.805   2.455
H10   75.3    211.5   -173.6  -0.293   -0.161   0.101
H11   16.2    222.8   -12.5   -4.720   2.534    3.508
H12   182.9   211.3   -35.5   0.348    0.317    0.123
H13   168.9   9.7     -248.5  0.921    0.307    -0.108
H14   286.8   -2.0    -107.5  0.184    0.291    -0.300
H15   173.1   -134.9  -150.5  0.432    0.867    0.168
H16   174.9   12.7    119.3   1.012    1.279    1.518
H17   111.5   -125.1  60.7    0.846    -5.577   -0.929
H18   -65.1   100.5   144.2   0.830    -3.249   0.611
H19   -113.6  -201.6  114.4   -1.070   2.105    0.336
H20   -222.2  -79.6   206.2   2.058    -0.667   -1.661
H21   -258.6  46.7    -3.0    0.613    -0.392   0.485
H22   -327.7  -112.3  -2.2    2.057    0.109    0.537
H23   -84.3   -43.0   -122.9  2.210    0.983    -0.445

# Brc1ccc(-c2ccco2)s1

Energy above the relaxed shape: 1071 zJ

atom  x (pm)  y (pm)  z (pm)  Fx (nN)  Fy (nN)  Fz (nN)
Br1   40.7    453.5   -182.5  0.597    -0.703   0.399
C2    54.1    276.3   -106.1  17.516   8.892    2.944
C3    188.8   217.5   -27.0   -15.506  1.776    -5.990
C4    137.6   92.1    -4.8    6.801    2.333    1.827
C5    15.5    58.6    -29.9   -7.925   -4.381   0.060
C6    -38.7   -77.7   23.9    5.676    10.438   -8.182
C7    -160.7  -117.6  -6.7    -7.871   -1.798   4.294
C8    -175.4  -244.1  77.2    15.208   8.272    -3.063
C9    -27.8   -253.8  104.5   -6.748   -15.993  5.335
O10   63.2    -170.7  63.6    -6.194   4.928    -0.304
S11   -74.8   200.3   -112.5  -8.091   -11.240  2.196
H12   275.9   260.9   -41.5   6.248    2.775    -0.426
H13   205.0   30.2    43.1    1.372    -3.011   1.520
H14   -256.8  -50.8   -33.7   4.574    -2.237   0.532
H15   -248.1  -310.3  82.5    -4.634   -4.904   0.929
H16   11.3    -358.9  154.9   -1.025   4.848    -2.069

# COCNC(=O)Nc1ccncc1

Energy above the relaxed shape: 282 zJ

atom  x (pm)  y (pm)  z (pm)  Fx (nN)  Fy (nN)  Fz (nN)
C1    327.1   123.2   35.4    1.122    -1.514   -2.812
O2    215.3   119.3   115.1   -2.791   -0.654   0.212
C3    192.3   -8.6    174.3   2.720    4.408    8.139
N4    173.1   -115.9  93.3    1.415    -3.104   -1.088
C5    57.8    -137.4  29.2    -6.373   -2.060   -4.429
O6    24.5    -251.0  -15.0   1.614    4.767    2.056
N7    -24.3   -17.6   12.1    5.979    -2.555   1.759
C8    -143.8  -11.0   -58.7   4.302    -2.916   3.294
C9    -187.4  112.8   -71.6   -5.933   9.043    -3.033
C10   -316.9  129.7   -133.4  3.174    -0.319   0.827
N11   -386.9  22.2    -173.7  -3.895   6.202    -1.619
C12   -347.4  -97.2   -155.8  8.909    1.532    4.431
C13   -218.4  -118.3  -92.1   -4.775   -6.380   -2.316
H14   412.8   107.3   94.2    2.279    0.072    1.593
H15   330.8   39.4    -37.6   -0.565   0.913    0.135
H16   337.4   217.7   -17.2   -0.578   0.047    0.186
H17   283.4   -29.1   245.7   -2.207   0.152    -2.300
H18   108.7   13.2    248.8   1.075    -0.576   -1.969
H19   222.9   -202.6  114.1   -0.359   0.962    -0.437
H20   29.3    71.6    30.7    -1.773   -2.224   -0.726
H21   -132.2  208.4   -41.5   -1.026   -2.846   -0.547
H22   -354.1  233.6   -152.5  0.101    -2.084   0.268
H23   -405.2  -174.9  -183.3  -2.950   -3.979   -1.493
H24   -195.3  -228.0  -74.5   0.534    3.116    -0.129

# CC(C)(C)CC(=N)OCCCO

Energy above the relaxed shape: 267 zJ

atom  x (pm)  y (pm)  z (pm)  Fx (nN)  Fy (nN)  Fz (nN)
C1    68.7    114.9   212.0   1.692    -5.631   0.907
C2    150.0   122.0   80.6    2.213    -2.664   2.056
C3    81.3    207.8   -14.0   -6.544   -0.470   -3.286
C4    290.5   175.4   103.1   -5.486   4.053    8.990
C5    174.4   -18.2   24.5    2.229    -3.730   -0.591
C6    51.3    -97.6   -15.3   2.553    4.174    -3.625
N7    -22.4   -163.6  58.4    -2.029   -2.702   1.877
O8    21.2    -74.9   -147.3  0.098    -0.594   1.777
C9    -96.1   -143.0  -189.9  -0.596   -1.565   -3.206
C10   -225.3  -70.9   -156.2  -1.814   -0.498   0.821
C11   -336.1  -164.3  -105.0  5.005    -4.804   -5.084
O12   -299.0  -231.7  8.3     0.029    -0.665   2.936
H13   122.4   46.0    290.8   -0.967   2.014    -2.307
H14   -27.7   58.7    197.3   0.992    1.931    0.076
H15   63.0    209.7   257.5   -0.964   1.832    0.635
H16   117.5   217.1   -115.3  1.430    -0.012   -0.135
H17   59.8    304.9   25.1    0.231    1.208    0.521
H18   -24.5   163.9   -37.2   2.460    1.048    0.949
H19   276.2   280.1   147.5   0.171    -1.469   -1.123
H20   337.5   190.8   19.2    4.613    0.442    -7.042
H21   344.9   132.9   185.0   0.794    -1.682   -0.112
H22   238.6   -81.4   97.8    -2.068   1.653    -1.320
H23   238.8   -19.1   -67.5   -0.840   0.912    1.138
H24   26.8    -170.9  145.3   -0.304   -0.248   1.396
H25   -94.6   -249.4  -155.3  -0.102   1.540    -0.078
H26   -88.0   -145.6  -300.8  0.287    -0.134   1.123
H27   -266.8  -6.4    -235.3  0.837    -0.436   0.238
H28   -205.8  -12.6   -70.0   0.520    1.894    1.183
H29   -425.4  -117.7  -92.3   -4.127   2.450    0.505
H30   -346.2  -248.5  -182.7  -0.717   2.080    0.663
H31   -207.0  -213.8  30.4    0.405    0.075    0.118